Relaxed molecules, computed positions (Å). Atoms in no particular order

atom x y z
C1 -0.474 0.253 0.481
O2 0.238 -1.598 -2.211
H3 -1.485 -1.637 0.354
C4 -0.942 -0.944 -0.289
H5 -1.180 1.877 -0.745
C6 0.216 -1.709 -0.872
H7 1.760 -2.659 -1.928
O8 1.360 -2.314 -2.754
H9 -0.122 3.534 1.012
S10 0.400 0.104 1.953
C11 0.514 1.802 2.128
C12 -0.656 1.567 0.146
O13 1.040 -2.340 -0.258
C14 -0.087 2.459 1.095
H15 -1.605 -0.621 -1.089
H16 1.024 2.223 2.978

SMILES: O=C(Cc1cccs1)OO


atom x y z
H1 0.641 -2.931 -2.261
H2 -1.844 -0.668 2.267
H3 -0.853 -1.915 0.185
C4 0.235 -2.038 0.218
H5 -0.616 -1.689 -2.342
O6 -0.718 0.735 1.347
C7 0.453 -1.856 -2.179
H8 -1.496 1.927 -0.148
H9 1.283 2.280 1.030
H10 -1.151 2.753 1.390
C11 -1.985 0.287 1.769
H12 0.453 -3.110 0.186
C13 -0.796 1.982 0.694
H14 1.001 -1.355 -2.976
H15 -2.659 0.154 0.918
Si16 1.769 0.077 -0.733
O17 0.990 1.518 -0.869
C18 0.577 2.343 0.196
H19 2.700 0.087 -1.872
H20 -2.438 0.994 2.469
H21 2.420 0.058 0.593
H22 0.589 -1.639 1.166
N23 0.883 -1.364 -0.886
H24 0.565 3.373 -0.165

SMILES: COCCO[SiH2]N(C)C


atom x y z
H1 -0.141 2.345 1.989
H2 -0.946 -0.877 -3.386
H3 2.555 1.649 1.739
H4 -2.226 -1.591 -2.373
C5 -1.380 -0.902 -2.392
O6 0.742 2.269 2.361
C7 -0.768 -1.233 0.079
O8 0.747 -1.734 -1.688
C9 1.532 1.645 1.369
H10 1.752 -0.288 0.395
H11 -0.267 -2.021 0.636
H12 -1.762 0.081 -2.111
C13 -0.311 0.133 0.558
C14 -0.359 -1.348 -1.387
O15 -1.038 1.100 0.455
H16 -1.847 -1.295 0.188
H17 1.508 2.216 0.437
H18 1.117 -0.367 2.026
C19 1.090 0.218 1.103

SMILES: CC(=O)CC(=O)CCO


atom x y z
C1 0.843 -0.194 0.192
H2 -0.463 -4.234 0.697
C3 -1.857 -1.515 1.642
F4 2.720 3.708 -1.697
C5 -2.776 -0.431 1.141
H6 -2.461 -3.571 1.565
C7 0.448 2.287 -1.018
H8 2.892 0.009 -0.417
C9 1.709 1.695 -1.013
C10 -0.614 1.637 -0.412
H11 0.972 -1.164 0.653
F12 2.938 2.007 -2.995
H13 -3.788 -0.072 1.112
H14 -1.596 2.090 -0.403
O15 -0.480 -3.323 0.996
C16 -0.424 0.393 0.198
C17 -1.834 -2.873 1.001
H18 0.307 3.251 -1.485
H19 -1.582 -1.522 2.695
F20 4.027 2.086 -1.142
C21 1.909 0.457 -0.414
C22 2.851 2.377 -1.707
H23 -2.223 -2.798 -0.018
C24 -1.519 -0.300 0.831

SMILES: OC[C@@H]1C=C1c1ccc(C(F)(F)F)cc1


atom x y z
C1 -1.478 2.588 -0.871
H2 -1.806 3.442 -0.292
C3 0.717 -0.681 1.122
C4 1.958 -1.260 1.409
H5 -0.424 0.789 -0.978
F6 -1.524 1.509 -2.963
H7 2.675 -0.710 2.004
F8 -1.491 3.664 -2.946
C9 2.292 -2.518 0.930
H10 3.256 -2.956 1.144
C11 -1.935 2.583 -2.286
C12 0.411 0.656 1.650
C13 -0.204 -1.421 0.376
F14 -3.275 2.613 -2.364
C15 -0.723 1.616 -0.349
C16 0.113 -2.687 -0.103
H17 -1.192 -1.022 0.191
C18 1.365 -3.221 0.172
Cl19 1.766 -4.796 -0.420
H20 -0.604 -3.257 -0.673
H21 -0.425 2.565 1.570
C22 -0.254 1.644 1.024
H23 0.782 0.859 2.649

SMILES: FC(F)(F)/C=C/C=C\c1ccc(Cl)cc1


atom x y z
H1 0.461 2.032 0.207
C2 -0.719 -0.256 -1.917
H3 2.473 0.014 0.544
C4 -1.630 1.564 0.248
O5 -2.314 0.787 1.119
H6 2.377 -0.976 -2.785
O7 -2.150 2.429 -0.390
C8 1.031 -0.725 1.588
O9 1.397 0.078 -1.293
C10 -1.445 -0.189 1.713
H11 0.834 -1.472 0.812
H12 -0.140 -1.497 -3.709
C13 -0.164 1.141 0.226
H14 -1.794 -0.200 -1.944
H15 -1.576 -1.136 1.185
C16 -0.032 0.357 1.545
H17 -1.745 -0.309 2.750
C18 0.085 0.333 -1.000
H19 0.172 1.076 2.339
C20 1.407 -0.693 -2.420
O21 2.337 -0.201 1.471
C22 0.145 -0.928 -2.843
H23 0.987 -1.232 2.553

SMILES: O=C1OC[C@@H](CO)[C@H]1c1ccco1